## Conformers of O=C(Br)C[C@@H]1CO1, calculated (gas phase, atoms numbered as in the SMILES, hydrogens last, from a machine-learned potential, ±0.1 kcal/mol)

conformer: shape | ΔE (kcal/mol)
- 1: O1-C2-C4-C5 1°; C2-C4-C5-C6 -92° | 0.00
- 2: O1-C2-C4-C5 8°; C2-C4-C5-C6 151° | 0.13
- 3: O1-C2-C4-C5 -117°; C2-C4-C5-C6 141° | 0.46
- 4: O1-C2-C4-C5 -75°; C2-C4-C5-C6 35° | 1.79